Conformers, computed (isolated molecules, atoms numbered as in the SMILES, hydrogens last, ±0.4 kJ/mol)

COC(=O)C[P@](C)[C@H]1C[C@H]([P@@](C)CF)CSCN1:

conformer: shape, relative energy (kJ/mol)
1: C1-O2-C3-O4 -3°; O2-C3-C5-P6 -86°; C3-C5-P6-C7 61°; C5-P6-C8-C9 -69°; C9-C10-P11-C12 179°; hydrogen bond N18-H···O4 2.21 Å, 0.00
2: C1-O2-C3-O4 -1°; O2-C3-C5-P6 -97°; C3-C5-P6-C7 -79°; C5-P6-C8-C9 163°; C9-C10-P11-C12 57°, 3.26
3: C1-O2-C3-O4 0°; O2-C3-C5-P6 85°; C3-C5-P6-C7 -84°; C5-P6-C8-C9 174°; C9-C10-P11-C12 -45°, 13.04
4: C1-O2-C3-O4 -1°; O2-C3-C5-P6 -98°; C3-C5-P6-C7 168°; C5-P6-C8-C9 60°; C9-C10-P11-C12 -61°, 14.12
5: C1-O2-C3-O4 0°; O2-C3-C5-P6 -96°; C3-C5-P6-C7 45°; C5-P6-C8-C9 161°; C9-C10-P11-C12 57°, 15.52

COC(=O)C[P@](C)C1CC1:

1: C1-O2-C3-O4 -1°; O2-C3-C5-P6 -99°; C3-C5-P6-C7 40°; C5-P6-C8-C9 -95°, 0.00
2: C1-O2-C3-O4 0°; O2-C3-C5-P6 98°; C3-C5-P6-C7 56°; C5-P6-C8-C9 -158°, 0.88
3: C1-O2-C3-O4 -2°; O2-C3-C5-P6 -99°; C3-C5-P6-C7 -77°; C5-P6-C8-C9 -94°, 4.36